Computed conformers of O=C(Nc1nc(Cl)cs1)[C@H]1CCN[C@H]2OCC[C@@H]21 (gas phase, atoms numbered as in the SMILES, hydrogens last, ±0.4 kJ/mol)

conformer: shape, relative energy (kJ/mol)
1: O1-C2-N3-C4 -3°; C2-N3-C4-N5 -177°; O1-C2-C10-C11 -30°; C2 on C10 equatorial; O15 on C14 equatorial; C17 on C18 equatorial, 0.0
2: O1-C2-N3-C4 3°; C2-N3-C4-N5 178°; O1-C2-C10-C11 -88°; C2 on C10 equatorial; O15 on C14 equatorial; C17 on C18 equatorial, 0.1
3: O1-C2-N3-C4 -1°; C2-N3-C4-N5 -179°; O1-C2-C10-C11 -49°; C2 on C10 equatorial; O15 on C14 equatorial; C17 on C18 equatorial, 0.6
4: O1-C2-N3-C4 -1°; C2-N3-C4-N5 -180°; O1-C2-C10-C11 -57°; C2 on C10 equatorial; O15 on C14 equatorial; C17 on C18 equatorial, 0.7
5: O1-C2-N3-C4 2°; C2-N3-C4-N5 178°; O1-C2-C10-C11 -89°; C2 on C10 equatorial; O15 on C14 equatorial; C17 on C18 equatorial, 1.2